**Calculated deprotonation enthalpies of OCc1ccncc1O (gas phase, 298.15 K, from a machine-learned potential, ±0.02 eV)**

ion formed: atom, deprotonation enthalpy (eV)
[O-]c1cnccc1CO: O, 14.503